Enthalpies of isomers (computed, gas phase, 298.15 K, ±0.3 kcal/mol):

**C11H16F3N3O2S**

isomer: relative enthalpy (kcal/mol)
- CC(C)(C)N(O)[C@@H]1c2snnc2CC[C@H]1OC(F)(F)F: 0.0
- CC(C)(C)N(O)[C@@H]1c2snnc2CC[C@@H]1OC(F)(F)F: 1.1

**C15H18O2**

- C=C[C@@H](O/C=C\Oc1ccccc1)C1CCC1: 0.0
- C=C[C@@H](O/C=C/Oc1ccccc1)C1CCC1: 1.3

**C9H16**

- C=C[C@H]1CC[C@H](C)CC1: 0.0
- C=C[C@H]1CC[C@@H](C)CC1: 1.9

**C14H15N5O2S**

- C#Cc1n[nH]nc1/N=C(/OCc1ccc[nH]1)[C@@H]1SCC[C@@H]1O: 0.0
- C#Cc1n[nH]nc1/N=C(/OCc1ccc[nH]1)[C@@H]1SCC[C@H]1O: 2.1
- C#Cc1n[nH]nc1/N=C(\OCc1ccc[nH]1)[C@@H]1SCC[C@@H]1O: 5.1
- C#Cc1n[nH]nc1/N=C(\OCc1ccc[nH]1)[C@@H]1SCC[C@H]1O: 5.9